## Bonds broken and formed, calculated (isolated molecules, 298.15 K, bond dissociation enthalpies in kJ/mol, from a machine-learned potential, ±2 kJ/mol)

O=CCCS + ClCl → O=CCC(S)Cl + Cl
Broken: C-H in O=CCCS 395.0, Cl-Cl in ClCl 242.0
Formed: C-Cl in O=CCC(S)Cl 317.0, H-Cl in Cl 431.1
ΔH = 637.0 - 748.1 = -111.1 kJ/mol

CNc1nnc(NO)s1 + [H][H] → C + Nc1nnc(NO)s1
Broken: C-N in CNc1nnc(NO)s1 290.5, H-H in [H][H] 435.4
Formed: C-H in C 438.0, N-H in Nc1nnc(NO)s1 364.5
ΔH = 725.9 - 802.5 = -76.6 kJ/mol

Cc1ccc(C2CC2Cl)cc1 + O → Cc1ccc(C2CC2O)cc1 + Cl
Broken: C-Cl in Cc1ccc(C2CC2Cl)cc1 379.0, O-H in O 496.4
Formed: C-O in Cc1ccc(C2CC2O)cc1 426.9, Cl-H in Cl 431.1
ΔH = 875.4 - 858.0 = 17.4 kJ/mol